Reaction enthalpies from bond strengths, computed (isolated molecules, 298.15 K, bond dissociation enthalpies in kcal/mol, from a machine-learned potential, ±0.5 kcal/mol)

O=[N+]([O-])c1nc(C2CC2)c[nH]1 + O -> OC1CC1 + O=[N+]([O-])c1ncc[nH]1; broken C-C in O=[N+]([O-])c1nc(C2CC2)c[nH]1 119.1, O-H in O 118.6; formed C-O in OC1CC1 102.7, C-H in O=[N+]([O-])c1ncc[nH]1 118.5; ΔH 237.7 - 221.2 = 16.5 kcal/mol